Calculated electron affinities of radicals (isolated molecules, 298.15 K, ±0.5 kcal/mol)

radical: anion | electron affinity (kcal/mol)
- CC(C)(C)C(CCc1ccccc1)=N[O]: CC(C)(C)C(CCc1ccccc1)=N[O-] | 38.0
- [CH2]C(=O)OCC(=NO)C(N)=O: [CH2-]C(=O)OCC(=NO)C(N)=O | 41.9
- CC(C)(C)C(CCO)=N[O]: CC(C)(C)C(CCO)=N[O-] | 48.8
- CC(C)(C)C(CC[O])=NO: CC(C)(C)C(CC[O-])=NO | 50.2
- CC(C)(C)CC(CC#N)=N[O]: CC(C)(C)CC(CC#N)=N[O-] | 50.4
- CC(C)(C)CC([CH]C#N)=NO: CC(C)(C)CC([CH-]C#N)=NO | 52.3
- CC(=O)OCC(CCl)=N[O]: CC(=O)OCC(CCl)=N[O-] | 52.4
- CC(C)(C)CC(C=O)=N[O]: CC(C)(C)CC(C=O)=N[O-] | 57.5
- CC(C#N)=N[O]: CC(C#N)=N[O-] | 58.7
- [CH2]C(=O)OCC(CCl)=NO: [CH2-]C(=O)OCC(CCl)=NO | 59.1
- CC(=O)OCC(=N[O])C(N)=O: CC(=O)OCC(=N[O-])C(N)=O | 60.6
- CC(C)(C)CC(=N[O])S(C)(=O)=O: CC(C)(C)CC(=N[O-])S(C)(=O)=O | 61.2
- [CH2]S(=O)(=O)C(CC(C)(C)C)=NO: [CH2-]S(=O)(=O)C(CC(C)(C)C)=NO | 66.4
- CC(=O)OCC(=NO)C([NH])=O: CC(=O)OCC(=NO)C([NH-])=O | 75.3